## Calculated bond dissociation enthalpies (gas phase, 298.15 K, ±0.02 eV)

### C#CCOC(=O)NCOC(C)=O

{"bond": "C-H", "radicals_formed": "[C]#CCOC(=O)NCOC(C)=O + hydrogen atom ([H])", "bond_dissociation_enthalpy_ev": 5.804}
{"bond": "C-C", "radicals_formed": "[C]#C + [CH2]OC(=O)NCOC(C)=O", "bond_dissociation_enthalpy_ev": 5.249}
{"bond": "N-H", "radicals_formed": "C#CCOC(=O)[N]COC(C)=O + hydrogen atom ([H])", "bond_dissociation_enthalpy_ev": 4.868}
{"bond": "C-N", "radicals_formed": "C#CCO[C]=O + CC(=O)OC[NH]", "bond_dissociation_enthalpy_ev": 4.536}
{"bond": "C-H", "radicals_formed": "C#CCOC(=O)NCOC([CH2])=O + hydrogen atom ([H])", "bond_dissociation_enthalpy_ev": 4.381}
{"bond": "C-O", "radicals_formed": "C#CCOC(=O)NC[O] + acetyl radical (C[C]=O)", "bond_dissociation_enthalpy_ev": 4.380}
{"bond": "C-O", "radicals_formed": "C#CC[O] + CC(=O)OCN[C]=O", "bond_dissociation_enthalpy_ev": 4.350}
{"bond": "C-N", "radicals_formed": "C#CCOC([NH])=O + [CH2]OC(C)=O", "bond_dissociation_enthalpy_ev": 4.350}
{"bond": "C-H", "radicals_formed": "C#CCOC(=O)N[CH]OC(C)=O + hydrogen atom ([H])", "bond_dissociation_enthalpy_ev": 4.297}
{"bond": "C-C", "radicals_formed": "C#CCOC(=O)NCO[C]=O + methyl radical ([CH3])", "bond_dissociation_enthalpy_ev": 4.129}
{"bond": "C-H", "radicals_formed": "C#C[CH]OC(=O)NCOC(C)=O + hydrogen atom ([H])", "bond_dissociation_enthalpy_ev": 3.784}
{"bond": "C-O", "radicals_formed": "C#CCOC(=O)N[CH2] + CC([O])=O", "bond_dissociation_enthalpy_ev": 3.765}
{"bond": "C-O", "radicals_formed": "C#C[CH2] + CC(=O)OCNC([O])=O", "bond_dissociation_enthalpy_ev": 3.261}

### C=CC1CCC(C=O)C1

{"bond": "C-H", "radicals_formed": "[CH]=CC1CCC(C=O)C1 + hydrogen atom ([H])", "bond_dissociation_enthalpy_ev": 4.821}
{"bond": "C-H", "radicals_formed": "C=[C]C1CCC(C=O)C1 + hydrogen atom ([H])", "bond_dissociation_enthalpy_ev": 4.681}
{"bond": "C-C", "radicals_formed": "vinyl radical ([CH]=C) + O=CC1C[CH]CC1", "bond_dissociation_enthalpy_ev": 4.247}
{"bond": "C-H", "radicals_formed": "C=CC1[CH]CC(C=O)C1 + hydrogen atom ([H])", "bond_dissociation_enthalpy_ev": 4.224}
{"bond": "C-H", "radicals_formed": "C=CC1C[CH]C(C=O)C1 + hydrogen atom ([H])", "bond_dissociation_enthalpy_ev": 4.216}
{"bond": "C-H", "radicals_formed": "C=CC1[CH]C(C=O)CC1 + hydrogen atom ([H])", "bond_dissociation_enthalpy_ev": 4.198}
{"bond": "C-H", "radicals_formed": "C=CC1CCC([C]=O)C1 + hydrogen atom ([H])", "bond_dissociation_enthalpy_ev": 3.878}
{"bond": "C-H", "radicals_formed": "C=CC1CC[C](C=O)C1 + hydrogen atom ([H])", "bond_dissociation_enthalpy_ev": 3.722}
{"bond": "C-H", "radicals_formed": "C=C[C]1CCC(C=O)C1 + hydrogen atom ([H])", "bond_dissociation_enthalpy_ev": 3.554}
{"bond": "C-C", "radicals_formed": "C=CC1C[CH]CC1 + formyl radical ([CH]=O)", "bond_dissociation_enthalpy_ev": 3.496}

### Oc1ncco1

{"bond": "C-H", "radicals_formed": "Oc1nc[c]o1 + hydrogen atom ([H])", "bond_dissociation_enthalpy_ev": 5.298}
{"bond": "C-O", "radicals_formed": "hydroxyl radical ([OH]) + [c]1ncco1", "bond_dissociation_enthalpy_ev": 5.284}
{"bond": "C-H", "radicals_formed": "Oc1n[c]co1 + hydrogen atom ([H])", "bond_dissociation_enthalpy_ev": 5.174}
{"bond": "O-H", "radicals_formed": "[O]c1ncco1 + hydrogen atom ([H])", "bond_dissociation_enthalpy_ev": 3.398}